Calculated enthalpies of isomers (gas phase, 298.15 K, machine-learned potential, ±1.2 kJ/mol):

**C10H16OS**

isomer	ΔH relative to the lowest isomer listed (kJ/mol)
C=CC[C@H]1C=CCC[C@H]1[S@@](C)=O	7.4
C=CC[C@H]1C=CCC[C@H]1[S@](C)=O	6.0
C=CC[C@H]1C=CCC[C@@H]1[S@@](C)=O	1.5
C=CC[C@H]1C=CCC[C@@H]1[S@](C)=O	0.0

**C13H21N5O4S**

isomer	ΔH relative to the lowest isomer listed (kJ/mol)
CC(=O)N[C@]1(C)CC[C@H](O)[C@@H](/N=N\c2ccc(S(N)(=O)=O)[nH]2)C1	35.9
CC(=O)N[C@]1(C)CC[C@H](O)[C@H](/N=N/c2ccc(S(N)(=O)=O)[nH]2)C1	3.3
CC(=O)N[C@]1(C)CC[C@H](O)[C@@H](/N=N/c2ccc(S(N)(=O)=O)[nH]2)C1	0.0